# Conformers (calculated, gas phase, atoms numbered as in the SMILES, hydrogens last, from a machine-learned potential, ±0.4 kJ/mol)

## c1ncc(OC[C@H]2CCC[C@H]3CCCC[C@@H]3CC2)[nH]1

conformer,shape,ΔE (kJ/mol)
1,C3-C4-O5-C6 1°; C4-O5-C6-C7 -179°; O5-C6-C7-C8 63°; C10 on C11 equatorial; C17 on C16 equatorial,0.00
2,C3-C4-O5-C6 1°; C4-O5-C6-C7 -179°; O5-C6-C7-C8 -61°; C10 on C11 equatorial; C17 on C16 equatorial,1.46
3,C3-C4-O5-C6 1°; C4-O5-C6-C7 180°; O5-C6-C7-C8 170°; C10 on C11 equatorial; C17 on C16 equatorial,5.60
4,C3-C4-O5-C6 -2°; C4-O5-C6-C7 -79°; O5-C6-C7-C8 173°; C10 on C11 equatorial; C17 on C16 equatorial,7.63
5,C3-C4-O5-C6 2°; C4-O5-C6-C7 76°; O5-C6-C7-C8 52°; C10 on C11 equatorial; C17 on C16 equatorial,9.27

## c1ncc(OC[C@H]2CCC[C@@H]3CCCC[C@@H]3CC2)[nH]1

conformer,shape,ΔE (kJ/mol)
1,C3-C4-O5-C6 1°; C4-O5-C6-C7 -178°; O5-C6-C7-C8 64°; C10 on C11 equatorial; C17 on C16 axial,0.00
2,C3-C4-O5-C6 -4°; C4-O5-C6-C7 -77°; O5-C6-C7-C8 177°; C10 on C11 equatorial; C17 on C16 axial,1.07
3,C3-C4-O5-C6 0°; C4-O5-C6-C7 180°; O5-C6-C7-C8 -61°; C10 on C11 equatorial; C17 on C16 axial,1.37
4,C3-C4-O5-C6 1°; C4-O5-C6-C7 -178°; O5-C6-C7-C8 60°; C10 on C11 equatorial; C17 on C16 axial,13.10
5,C3-C4-O5-C6 -4°; C4-O5-C6-C7 -78°; O5-C6-C7-C8 172°; C10 on C11 equatorial; C17 on C16 axial,13.76

## CNC(=O)[C@](CCl)(OC)c1nnsc1S(=O)(=O)NC#N

conformer,shape,ΔE (kJ/mol)
1,C1-N2-C3-O4 -8°; N2-C3-C5-C6 87°; C3-C5-C6-Cl7 56°; C3-C5-O8-C9 -178°; C3-C5-C10-N11 -143°; hydrogen bond N18-H···O4 1.79 Å,0.00
2,C1-N2-C3-O4 7°; N2-C3-C5-C6 -59°; C3-C5-C6-Cl7 -178°; C3-C5-O8-C9 77°; C3-C5-C10-N11 -85°; hydrogen bond N18-H···O4 2.19 Å; hydrogen bond N18-H···O8 2.19 Å,3.63
3,C1-N2-C3-O4 3°; N2-C3-C5-C6 -59°; C3-C5-C6-Cl7 -60°; C3-C5-O8-C9 169°; C3-C5-C10-N11 -92°; hydrogen bond N18-H···O4 2.07 Å; hydrogen bond N18-H···O8 2.22 Å,3.70
4,C1-N2-C3-O4 -2°; N2-C3-C5-C6 151°; C3-C5-C6-Cl7 178°; C3-C5-O8-C9 76°; C3-C5-C10-N11 108°; hydrogen bond N18-H···O4 1.76 Å,11.01
5,C1-N2-C3-O4 -7°; N2-C3-C5-C6 100°; C3-C5-C6-Cl7 -162°; C3-C5-O8-C9 -91°; C3-C5-C10-N11 -150°; hydrogen bond N18-H···O4 1.77 Å,11.54

## CC(=O)N[C@]1(N)C[C@H](S(=O)(=O)c2cncc(/C=N/O)c2)[C@@H]1C(C)C

conformer,shape,ΔE (kJ/mol)
1,C1-C2-N4-C5 167°; C2-N4-C5-N6 67°; N4-C5-N6-H29 58°; C7-C8-S9-O10 178°; C8-S9-C12-C13 83°; hydrogen bond N4-H···O11 2.24 Å; hydrogen bond N6-H···O3 2.28 Å,0.00
2,C1-C2-N4-C5 170°; C2-N4-C5-N6 65°; N4-C5-N6-H29 60°; C7-C8-S9-O10 178°; C8-S9-C12-C13 -94°; hydrogen bond N4-H···O11 2.19 Å; hydrogen bond N6-H···O3 2.23 Å,0.83
3,C1-C2-N4-C5 -176°; C2-N4-C5-N6 -34°; N4-C5-N6-H29 47°; C7-C8-S9-O10 -42°; C8-S9-C12-C13 -98°; hydrogen bond N4-H···O10 1.97 Å; hydrogen bond N6-H···O3 2.09 Å,5.70
4,C1-C2-N4-C5 -177°; C2-N4-C5-N6 -32°; N4-C5-N6-H29 46°; C7-C8-S9-O10 -45°; C8-S9-C12-C13 -99°; hydrogen bond N4-H···O10 1.97 Å; hydrogen bond N6-H···O3 2.09 Å,5.71
5,C1-C2-N4-C5 -178°; C2-N4-C5-N6 -35°; N4-C5-N6-H29 166°; C7-C8-S9-O10 -44°; C8-S9-C12-C13 84°; hydrogen bond N4-H···O10 1.95 Å; hydrogen bond N6-H···O3 1.98 Å,9.49

## CC(=O)N[C@]1(N)C[C@H](S(=O)(=O)c2cncc(/C=N\O)c2)[C@@H]1C(C)C

conformer,shape,ΔE (kJ/mol)
1,C1-C2-N4-C5 168°; C2-N4-C5-N6 66°; N4-C5-N6-H29 -58°; C7-C8-S9-O10 -61°; C8-S9-C12-C13 91°; hydrogen bond N4-H···O10 2.16 Å; hydrogen bond N6-H···O3 2.30 Å,0.00
2,C1-C2-N4-C5 -177°; C2-N4-C5-N6 -32°; N4-C5-N6-H29 45°; C7-C8-S9-O10 -59°; C8-S9-C12-C13 -77°; hydrogen bond N4-H···O10 1.96 Å; hydrogen bond N6-H···O3 2.07 Å,17.37
3,C1-C2-N4-C5 -175°; C2-N4-C5-N6 59°; N4-C5-N6-H29 59°; C7-C8-S9-O10 -170°; C8-S9-C12-C13 -101°; hydrogen bond N6-H···O3 2.29 Å,19.08
4,C1-C2-N4-C5 -174°; C2-N4-C5-N6 -53°; N4-C5-N6-H29 54°; C7-C8-S9-O10 -42°; C8-S9-C12-C13 86°; hydrogen bond N4-H···O10 2.09 Å; hydrogen bond N6-H···O3 2.12 Å,28.76
5,C1-C2-N4-C5 179°; C2-N4-C5-N6 64°; N4-C5-N6-H29 58°; C7-C8-S9-O10 -177°; C8-S9-C12-C13 -91°,35.87

## c1ccc(OC2CCCCC2)cc1

conformer,shape,ΔE (kJ/mol)
1,C3-C4-O5-C6 7°; C4-O5-C6-C7 -164°; O5 on C6 axial,0.00
2,C3-C4-O5-C6 -1°; C4-O5-C6-C7 76°,21.66
3,C3-C4-O5-C6 -179°; C4-O5-C6-C7 75°,22.15
4,C3-C4-O5-C6 171°; C4-O5-C6-C7 -72°,23.46
5,C3-C4-O5-C6 -2°; C4-O5-C6-C7 -160°,24.71